# Conformers, calculated (gas phase, atoms numbered as in the SMILES, hydrogens last, ±0.4 kJ/mol)

## C[P@H][C@H]1CO1

{"conformer": "1", "shape": "C1-P2-C3-C4 -129°", "relative_energy_kj_per_mol": 0.0}
{"conformer": "2", "shape": "C1-P2-C3-C4 104°", "relative_energy_kj_per_mol": 3.9}

## CNC(=O)N(C(C)=O)[C@]1(N)CCC[C@]2(CN)CC[C@H]([N+](=O)[O-])C[C@H]21

{"conformer": "1", "shape": "C1-N2-C3-O4 -1°; N2-C3-N5-C6 -98°; C3-N5-C6-C7 -2°; C3-N5-C9-N10 138°; N5-C9-N10-H32 52°; hydrogen bond N2-H···O21 2.01 Å; hydrogen bond N10-H···O8 2.00 Å", "relative_energy_kj_per_mol": 0.0}
{"conformer": "2", "shape": "C1-N2-C3-O4 1°; N2-C3-N5-C6 -106°; C3-N5-C6-C7 25°; C3-N5-C9-N10 -161°; N5-C9-N10-H32 -64°; hydrogen bond N10-H···O8 2.03 Å; hydrogen bond N16-H···N10 2.10 Å", "relative_energy_kj_per_mol": 4.4}
{"conformer": "3", "shape": "C1-N2-C3-O4 7°; N2-C3-N5-C6 65°; C3-N5-C6-C7 6°; C3-N5-C9-N10 -7°; N5-C9-N10-H32 60°", "relative_energy_kj_per_mol": 11.1}
{"conformer": "4", "shape": "C1-N2-C3-O4 172°; N2-C3-N5-C6 -81°; C3-N5-C6-C7 14°; C3-N5-C9-N10 -153°; N5-C9-N10-H32 -58°; hydrogen bond N10-H···O8 2.03 Å", "relative_energy_kj_per_mol": 16.4}
{"conformer": "5", "shape": "C1-N2-C3-O4 177°; N2-C3-N5-C6 -78°; C3-N5-C6-C7 -1°; C3-N5-C9-N10 -8°; N5-C9-N10-H32 -66°; hydrogen bond N10-H···O4 2.24 Å; hydrogen bond N16-H···N10 2.10 Å", "relative_energy_kj_per_mol": 33.5}

## CNC(=O)N(C(C)=O)[C@]1(N)CCC[C@]2(CN)CC[C@@H]([N+](=O)[O-])C[C@H]21

{"conformer": "1", "shape": "C1-N2-C3-O4 -180°; N2-C3-N5-C6 -87°; C3-N5-C6-C7 15°; C3-N5-C9-N10 -154°; N5-C9-N10-H32 63°; N5 on C9 equatorial; N10 on C9 axial; C15 on C14 axial; C17 on C14 equatorial; C23 on C24 equatorial; C13 on C14 equatorial; C15 on C14 axial; N20 on C19 equatorial; C9 on C24 equatorial; hydrogen bond N10-H···O8 2.03 Å", "relative_energy_kj_per_mol": 0.0}
{"conformer": "2", "shape": "C1-N2-C3-O4 -2°; N2-C3-N5-C6 -104°; C3-N5-C6-C7 1°; C3-N5-C9-N10 136°; N5-C9-N10-H32 52°; N5 on C9 equatorial; N10 on C9 axial; C15 on C14 axial; C17 on C14 equatorial; C23 on C24 equatorial; C13 on C14 equatorial; C15 on C14 axial; N20 on C19 equatorial; C9 on C24 equatorial; hydrogen bond N10-H···O8 2.01 Å", "relative_energy_kj_per_mol": 2.3}
{"conformer": "3", "shape": "C1-N2-C3-O4 -1°; N2-C3-N5-C6 -82°; C3-N5-C6-C7 14°; C3-N5-C9-N10 -152°; N5-C9-N10-H32 61°; N5 on C9 equatorial; N10 on C9 axial; C15 on C14 axial; C17 on C14 equatorial; C23 on C24 equatorial; C13 on C14 equatorial; C15 on C14 axial; N20 on C19 equatorial; C9 on C24 equatorial; hydrogen bond N10-H···O8 2.02 Å; hydrogen bond N16-H···N10 2.16 Å", "relative_energy_kj_per_mol": 4.4}
{"conformer": "4", "shape": "C1-N2-C3-O4 175°; N2-C3-N5-C6 -88°; C3-N5-C6-C7 4°; C3-N5-C9-N10 -7°; N5-C9-N10-H32 60°; N5 on C9 equatorial; N10 on C9 axial; C15 on C14 axial; C17 on C14 equatorial; C23 on C24 equatorial; C13 on C14 equatorial; C15 on C14 axial; N20 on C19 equatorial; C9 on C24 equatorial; hydrogen bond N16-H···N10 2.20 Å", "relative_energy_kj_per_mol": 18.2}
{"conformer": "5", "shape": "C1-N2-C3-O4 177°; N2-C3-N5-C6 -82°; C3-N5-C6-C7 8°; C3-N5-C9-N10 -141°; N5-C9-N10-H32 -63°; hydrogen bond N10-H···O8 2.10 Å", "relative_energy_kj_per_mol": 27.1}